Geometry (calculated, isolated molecules, Å, at the energy minimum):

31
C11H10F2N4O4
O -0.78 2.04 1.46
C -1.13 -0.22 0.75
H 0.44 -0.28 -3.22
C 0.06 -0.95 1.07
C 1.21 -0.84 -2.73
H 0.31 2.21 -0.64
C -2.85 1.52 0.24
H -2.98 2.59 0.12
N 3.05 -2.36 -2.81
N 1.30 -0.71 -1.40
C -1.38 1.95 2.74
H -2.38 2.38 2.75
O 2.40 -1.31 0.55
H -0.74 2.50 3.41
H -3.44 1.17 1.08
N -0.23 -2.20 1.23
H 2.02 -1.76 -4.50
F 1.67 0.76 0.93
C 2.25 -1.40 -0.81
C 1.50 -0.53 1.25
C -1.37 1.24 0.46
C 2.09 -1.66 -3.43
C -0.61 1.63 -0.82
C 3.13 -2.23 -1.49
O -1.00 1.35 -1.93
O -1.57 -2.30 1.02
H -1.44 0.91 3.08
H -3.19 1.02 -0.66
F 1.85 -0.67 2.53
N -2.11 -1.08 0.73
H 3.90 -2.78 -0.96

Structure: CO[C@@](C)(C=O)c1nonc1C(F)(F)Oc1cnccn1

43
C13H19BrN5O3PS
H 4.14 1.31 2.16
C -1.03 -2.10 1.25
O 3.81 2.96 0.33
C -2.99 -3.00 -0.51
C -0.92 0.31 0.21
C -0.02 3.16 1.48
C 3.32 1.85 0.40
H -0.04 -3.85 2.21
H -1.87 0.03 -0.24
H -0.16 3.72 -1.00
H -2.36 -3.88 -0.66
H -1.02 3.12 1.04
S -0.64 -1.11 -3.83
C 0.94 1.96 -0.39
H -3.98 -4.25 2.10
O 0.82 2.12 1.00
C 0.46 0.16 -4.09
C -0.31 -0.94 0.80
C -0.04 -2.88 1.75
H 1.60 3.94 -0.79
Br 1.31 0.46 -5.72
N 0.98 -1.06 1.01
H 2.68 1.60 -1.62
H 0.42 4.14 1.30
H 2.26 0.25 -0.56
P -2.83 -2.34 1.19
H -2.69 -2.24 -1.23
H -2.30 -4.68 1.75
C -2.95 -3.90 2.15
N 3.63 0.96 1.37
H -0.09 3.00 2.55
N 0.65 0.90 -3.04
C -0.13 0.39 -2.02
H -2.71 -3.72 3.19
H 0.96 3.09 -2.20
C 0.82 3.27 -1.14
H -1.14 0.99 1.03
N -0.15 1.00 -0.80
H -4.03 -3.27 -0.70
O 1.16 -2.30 1.62
N -0.87 -0.68 -2.26
H 2.99 0.19 1.52
C 2.33 1.33 -0.63

Structure: CO[C@@](C)(CC(N)=O)N(Cc1nocc1P(C)C)c1nsc(Br)n1

51
C15H27N3O5S
H -2.00 -0.88 1.14
O -3.02 -3.07 1.32
O -2.06 -3.18 3.27
C -4.07 2.55 -3.42
C -0.66 1.53 -2.53
C 1.64 -0.27 0.23
H -5.05 1.89 -1.57
H -4.84 1.99 -3.94
H 0.17 -2.44 3.93
H 3.73 1.25 -0.59
H -1.71 3.36 -2.59
C 2.79 -1.30 0.30
H -0.07 1.60 -3.44
C -0.22 0.79 -1.50
C 4.76 -0.19 1.26
H 3.38 -1.20 -0.61
C 1.00 -2.26 3.26
N -2.23 -2.67 2.17
H -4.08 3.57 -3.80
C -0.08 -1.88 1.15
H -2.58 2.60 -0.44
H -4.48 3.55 -1.52
S 1.25 -0.17 -1.57
H -0.94 -2.04 -0.82
H -1.21 -0.95 2.75
O 4.38 1.17 1.38
H 3.47 2.67 0.42
H 0.61 -2.87 -0.63
C -2.89 2.07 -1.34
N -2.75 1.97 -3.71
H -2.93 1.00 -1.11
H -0.85 -3.56 0.09
N 3.72 -1.17 1.40
H -2.84 0.96 -3.75
O 0.49 -0.58 1.02
C -4.25 2.55 -1.88
H 1.29 1.83 0.37
H 5.23 -0.36 0.29
H 1.25 -1.20 3.25
C 2.03 1.12 0.75
C -1.41 -1.48 1.83
C -0.33 -2.63 -0.14
H -0.77 0.71 -0.58
O 0.70 -2.72 1.94
C 3.44 1.58 0.41
H 3.28 -1.14 2.31
H 1.86 -2.84 3.58
H 1.94 1.11 1.84
C -1.95 2.29 -2.52
H 2.37 -2.30 0.30
H 5.49 -0.34 2.05

Structure: CO[C@@](C)(C[N+](=O)[O-])O[C@@]1(S/C=C/[C@@H]2CCCN2)CCOCNC1